Reaction thermochemistry, computed (isolated molecules, 298.15 K, from a machine-learned potential, ±0.04 eV)

{"reaction": "CCC1(NS(=O)(=O)c2cnon2)CC(Br)CO1 + ClCl (chlorine) -> CC(Cl)C1(NS(=O)(=O)c2cnon2)CC(Br)CO1 + Cl (hydrogen chloride)", "type": "chlorination of a saturated carbon", "reaction_enthalpy_ev": -1.222, "delta_g_ev": -1.204}
{"reaction": "CCC1(O)CCSC(Oc2ccc(P(C)C)cn2)C1 + O[N+](=O)[O-] (nitric acid) -> CCC1(O)CCSC(Oc2ccc(P(C)C)c([N+](=O)[O-])n2)C1 + O (water)", "type": "nitration of the aromatic ring with nitric acid", "reaction_enthalpy_ev": -1.111, "delta_g_ev": -1.010}
{"reaction": "CCC1(OC)CC(B(O)O)CCC1C(F)(F)F + C (methane) -> CC (ethane) + COC1(C)CC(B(O)O)CCC1C(F)(F)F", "type": "exchange of groups with methane", "reaction_enthalpy_ev": 0.049, "delta_g_ev": 0.003}
{"reaction": "CCC1(OCC(CCO)C(F)F)CC(CCO)CN1C -> CCC1(OCC(CCO)C(F)F)CC(CC=O)CN1C + [H][H] (hydrogen)", "type": "loss of hydrogen from the alcohol", "reaction_enthalpy_ev": 0.851, "delta_g_ev": 0.430}
{"reaction": "CCC1(OC[Si](C)(C)C)CCCNCOC1 + ClCl (chlorine) -> CC(Cl)C1(OC[Si](C)(C)C)CCCNCOC1 + Cl (hydrogen chloride)", "type": "chlorination of a saturated carbon", "reaction_enthalpy_ev": -1.309, "delta_g_ev": -1.260}
{"reaction": "CCC1(S(=O)(=O)Nc2[nH]nnc2C#COC)OCC1Cl + ClCl (chlorine) -> CCC1(S(=O)(=O)Nc2[nH]nnc2C#COC)OC(Cl)C1Cl + Cl (hydrogen chloride)", "type": "chlorination of a saturated carbon", "reaction_enthalpy_ev": -1.292, "delta_g_ev": -1.247}
{"reaction": "CCC1(S(C)(=O)=O)CCCC2CCC21 + ClCl (chlorine) -> CCC1(S(=O)(=O)CCl)CCCC2CCC21 + Cl (hydrogen chloride)", "type": "chlorination of a saturated carbon", "reaction_enthalpy_ev": -0.972, "delta_g_ev": -0.941}